Acidities (calculated, gas phase, 298.15 K, from a machine-learned potential, ±1.9 kJ/mol):

**CC1CCN(CN)C1**

ion formed: atom, deprotonation enthalpy (kJ/mol)
CC1CCN(C[NH-])C1: N, 1635.5

**OCCc1nnc[nH]1**

OCCc1nnc[n-]1: N, 1388.7

**COC(=S)CC=O**

COC(=S)[CH-]C=O: C, 1380.5

**CN(C=CCN)CN**

CN(C=CCN)C[NH-]: N, 1610.3
CN(C=CC[NH-])CN: N, 1653.1